**Reaction thermochemistry (calculated, isolated molecules, 298.15 K, machine-learned potential, ±0.7 kcal/mol)**

reaction	type	reaction enthalpy (kcal/mol)	ΔG (kcal/mol)	log10 K
CN(C[Si](C)(C)C)C(=O)C(Cl)N(C)C + Cl (hydrogen chloride) = CN(C)CC(=O)N(C)C[Si](C)(C)C + ClCl (chlorine)	reverse of the chlorination of a saturated carbon	31.4	30.7	-22.5
ONCn1nnc(Cl)n1 = ON=Cn1nnc(Cl)n1 + [H][H] (hydrogen)	reverse of the hydrogenation of the C=N bond	21.6	13.1	-9.6
C=CC=C (1,3-butadiene) + Cc1ccc(N)cc1 = C=CC=Cc1ccc(N)cc1 + C (methane)	reverse of the exchange of groups with methane	-8.6	-6.4	4.7
CSC(O)(CS)C(N)=O = CSC(O)(C#N)CS + O (water)	reverse of the addition of water to the C≡N bond	24.6	12.9	-9.4
Cc1ccc(C=CC2CC2C)cc1Cl + Cl (hydrogen chloride) = Cc1ccc(C=CC2CC2C)cc1 + ClCl (chlorine)	reverse of the chlorination of the aromatic ring	30.2	29.1	-21.4
CS(=O)(=O)c1cccc(C=O)n1 + [H][H] (hydrogen) = CS(=O)(=O)c1cccc(CO)n1	reverse of the loss of hydrogen from the alcohol	-17.9	-9.4	6.9
CC(N)=O (acetamide) + COC(=O)CO = COC(=O)C(O)C(N)=O + C (methane)	reverse of the exchange of groups with methane	-4.8	-0.6	0.4